## Geometry and vibrations (computed, isolated molecules, Å, at the energy minimum)

### CO[C@H]1Cc2ocnc2CN1, C7H10N2O2

21
CO[C@H]1Cc2ocnc2CN1 C7H10N2O2
H -0.8599 1.7938 -0.0488
O 1.7526 -0.6069 -2.2398
C 0.8496 0.9431 -0.9731
H -2.4108 0.5572 1.4577
N 1.2361 1.5681 -2.1539
H -0.2068 0.9149 2.1208
C 1.1577 -0.3621 -1.0330
O -1.3801 -0.8993 0.3830
H 0.4444 -2.2861 -0.4367
H -0.0917 -1.3292 1.9237
H 1.8032 -1.6718 0.5192
C -2.4289 -0.5147 1.2414
H -2.3864 -1.0656 2.1869
H 0.6792 2.4700 0.4999
C 0.8899 -1.3909 -0.0060
N 0.2872 0.5852 1.3053
H 2.1871 0.6570 -3.8256
C 0.1786 1.5491 0.2041
C 1.7556 0.6086 -2.8425
C -0.0974 -0.7691 0.9834
H -3.3591 -0.7513 0.7340

Vibrational wavenumbers, cm⁻¹: 69, 110, 154, 211, 236, 273, 311, 358, 387, 468, 582, 630, 638, 668, 679, 738, 829, 835, 905, 921, 950, 1011, 1032, 1051, 1122, 1125, 1154, 1180, 1183, 1204, 1213, 1243, 1251, 1289, 1324, 1337, 1372, 1420, 1444, 1477, 1485, 1501, 1506, 1510, 1520, 1544, 1715, 2992, 2993, 3023, 3052, 3060, 3089, 3114, 3143, 3285, 3569
Zero-point energy: 458 kJ/mol
Entropy at 298.15 K (vibrations below 60 cm^-1 counted as 60): 394.8 J/(mol K)
Rotational constants (GHz): 2.399, 0.836, 0.746

### O=C(F)Cc1ccco1, C6H5FO2

14
O=C(F)Cc1ccco1 C6H5FO2
F 1.3548 3.2940 0.3028
O 0.6732 2.1712 -1.4602
H -0.9997 -2.9748 1.1822
C -0.0125 -0.1100 0.2240
H -1.2507 -2.5917 -1.5121
C -0.7626 -2.1379 0.5529
O -0.2396 -1.0505 1.1847
H 1.4992 0.9687 1.2746
C -0.8701 -1.9080 -0.7752
H -0.3076 -0.0437 -1.9223
C 0.5612 1.1566 0.7479
H -0.1048 1.6084 1.4863
C -0.3789 -0.5780 -0.9940
C 0.8379 2.1957 -0.2915

Vibrational wavenumbers, cm⁻¹: 37, 58, 160, 227, 322, 360, 530, 609, 638, 650, 751, 757, 839, 887, 893, 914, 964, 968, 1033, 1098, 1118, 1170, 1235, 1237, 1262, 1384, 1438, 1462, 1554, 1648, 1904, 3050, 3084, 3266, 3291, 3297
Zero-point energy: 264 kJ/mol
Entropy at 298.15 K (vibrations below 60 cm^-1 counted as 60): 370.9 J/(mol K)
Rotational constants (GHz): 4.970, 0.936, 0.791

### CN(CCC(=O)O)C(=O)CC(F)(F)F, C7H10F3NO3

24
CN(CCC(=O)O)C(=O)CC(F)(F)F C7H10F3NO3
C 0.9016 1.1418 1.1008
H -0.1137 1.4549 2.9743
H 1.8013 0.8314 1.6297
C -0.2916 0.9518 2.0213
H -0.0856 1.8818 -1.2353
O -1.6377 2.2628 0.5062
H 0.2997 0.4526 -2.1708
C 0.6525 1.0979 -1.3767
C 1.0119 -0.9680 -0.0125
O -2.6410 1.1031 2.1345
F -0.3944 -3.1588 -2.6292
H 1.6041 1.5460 -1.6699
F -1.2681 -1.3465 -1.8581
H 1.5878 -2.7031 -1.0531
O 1.2340 -1.4938 1.0692
H 0.9951 2.1875 0.8171
H 1.3446 -1.3388 -2.1542
C -0.4172 -2.3429 -1.5679
H -0.4337 -0.1029 2.2470
C 0.9700 -1.8347 -1.2633
C -1.5601 1.5155 1.4491
F -0.9404 -3.0220 -0.5498
N 0.7868 0.3628 -0.1282
H -3.4059 1.5216 1.7197

Vibrational wavenumbers, cm⁻¹: 16, 31, 46, 65, 72, 120, 140, 172, 186, 208, 275, 319, 338, 378, 439, 468, 511, 526, 539, 546, 594, 616, 644, 663, 724, 794, 825, 869, 927, 954, 980, 1052, 1066, 1096, 1156, 1166, 1178, 1192, 1238, 1263, 1284, 1308, 1317, 1354, 1379, 1408, 1430, 1448, 1469, 1471, 1483, 1498, 1526, 1542, 1716, 1808, 3033, 3060, 3074, 3105, 3124, 3135, 3137, 3165, 3193, 3770
Zero-point energy: 476 kJ/mol
Entropy at 298.15 K (vibrations below 60 cm^-1 counted as 60): 505.8 J/(mol K)
Rotational constants (GHz): 1.033, 0.420, 0.391

### CC(=O)OCN(C)C(=O)CCC(=O)O, C8H13NO5

27
CC(=O)OCN(C)C(=O)CCC(=O)O C8H13NO5
H 1.8043 0.4918 2.8579
C -1.9522 -3.1702 -0.5184
H -2.9036 -3.5489 -0.8732
C -0.0060 1.5458 -0.5930
H -0.5048 0.6833 -1.0338
C -1.1334 -0.1335 1.3925
N 0.1629 0.4034 1.5929
H 3.4067 1.0792 -3.2145
H 1.3405 -1.1521 2.3998
H 0.2871 2.6256 -2.4314
H -1.2829 -2.9790 -1.3545
H -1.4729 -3.9037 0.1265
H 1.4787 3.0054 -1.1932
C 0.8159 1.1002 0.6051
H -0.7762 2.2439 -0.2617
H -1.7669 0.5353 0.8209
O 1.9967 1.3780 0.6969
O -3.2415 -1.3807 0.4577
H 0.3467 -0.2437 3.5594
C 0.8883 2.2022 -1.6250
O 1.6409 0.0090 -2.2741
C 0.9634 -0.1645 2.6668
C -2.1755 -1.9011 0.2451
O 2.8782 1.7899 -2.8305
H -1.6047 -0.3312 2.3523
O -1.0090 -1.3835 0.6777
C 1.8193 1.1993 -2.2484

Vibrational wavenumbers, cm⁻¹: 11, 33, 44, 46, 58, 71, 73, 96, 137, 151, 219, 245, 267, 329, 351, 399, 461, 484, 514, 543, 567, 607, 615, 637, 662, 679, 792, 836, 943, 962, 972, 991, 1004, 1047, 1060, 1075, 1086, 1144, 1158, 1172, 1226, 1261, 1273, 1285, 1327, 1345, 1374, 1404, 1430, 1436, 1446, 1460, 1464, 1472, 1481, 1487, 1502, 1524, 1532, 1743, 1795, 1815, 3045, 3057, 3066, 3068, 3095, 3112, 3118, 3141, 3141, 3166, 3175, 3183, 3772
Zero-point energy: 573 kJ/mol
Entropy at 298.15 K (vibrations below 60 cm^-1 counted as 60): 540.4 J/(mol K)
Rotational constants (GHz): 0.968, 0.399, 0.329

### C=CC/C=C/CO[C@H](N)C=C, C9H15NO

26
C=CC/C=C/CO[C@H](N)C=C C9H15NO
H -3.3406 -0.6766 1.2033
C 1.9866 -1.7957 -3.5872
H 2.0083 -2.8616 -3.4008
H 0.3162 -1.2084 -0.4454
C 0.3766 0.6707 1.5281
H 2.4858 -2.3791 -1.0907
H 2.1376 0.1425 -2.8166
N -2.9951 -0.3932 2.1109
H 3.3582 -0.8710 -0.8267
H -2.5730 2.9356 -0.5340
H 2.4473 0.5666 0.8282
H -2.6434 -1.2156 2.5825
C 1.3032 -0.7931 -0.2818
H -1.3827 1.5145 -0.5648
C -2.4898 1.7582 1.2048
O -0.8322 -0.0139 1.2785
C 2.4091 -1.2921 -1.1661
C -2.1282 2.0890 -0.0321
H 1.8102 -1.4716 -4.6026
H -3.2418 2.3284 1.7357
C 2.1738 -0.9201 -2.6014
C -1.9450 0.5672 1.9476
H 0.2555 1.7445 1.3422
H -1.6172 0.8793 2.9468
H 0.6554 0.5586 2.5844
C 1.4651 0.1369 0.6573

Vibrational wavenumbers, cm⁻¹: 18, 43, 60, 108, 118, 127, 139, 242, 250, 290, 304, 341, 371, 387, 436, 492, 577, 634, 680, 718, 780, 853, 884, 890, 934, 944, 961, 973, 999, 1013, 1022, 1025, 1046, 1078, 1125, 1141, 1158, 1164, 1235, 1248, 1272, 1297, 1311, 1320, 1326, 1349, 1378, 1419, 1436, 1452, 1456, 1483, 1515, 1666, 1690, 1693, 1729, 2973, 2994, 3008, 3027, 3074, 3141, 3143, 3149, 3151, 3176, 3176, 3235, 3245, 3508, 3599
Zero-point energy: 593 kJ/mol
Entropy at 298.15 K (vibrations below 60 cm^-1 counted as 60): 471.7 J/(mol K)
Rotational constants (GHz): 1.924, 0.431, 0.411